Conformers of CN[C@@]1(C#N)C[C@H]2CCC[C@@H]2C[C@H]1COc1cc[nH]c1, computed (isolated molecules, atoms numbered as in the SMILES, hydrogens last, from a machine-learned potential, ±0.1 kcal/mol)

| conformer | shape | ΔE (kcal/mol) |
| --- | --- | --- |
| 1 | C1-N2-C3-C4 54°; C12-C13-C14-O15 -54°; C13-C14-O15-C16 -179°; C14-O15-C16-C17 -180°; N2 on C3 equatorial; C4 on C3 axial; C8 on C7 equatorial; C10 on C11 equatorial; C14 on C13 axial | 0.00 |
| 2 | C1-N2-C3-C4 56°; C12-C13-C14-O15 -60°; C13-C14-O15-C16 -71°; C14-O15-C16-C17 -59°; N2 on C3 equatorial; C4 on C3 axial; C8 on C7 equatorial; C10 on C11 equatorial; C14 on C13 axial | 0.89 |
| 3 | C1-N2-C3-C4 54°; C12-C13-C14-O15 -55°; C13-C14-O15-C16 -179°; C14-O15-C16-C17 5°; N2 on C3 equatorial; C4 on C3 axial; C8 on C7 equatorial; C10 on C11 equatorial; C14 on C13 axial | 0.95 |
| 4 | C1-N2-C3-C4 -56°; C12-C13-C14-O15 -50°; C13-C14-O15-C16 -66°; C14-O15-C16-C17 -37°; N2 on C3 equatorial; C4 on C3 axial; C8 on C7 equatorial; C10 on C11 equatorial; C14 on C13 axial | 2.04 |
| 5 | C1-N2-C3-C4 51°; C12-C13-C14-O15 -138°; C13-C14-O15-C16 -173°; C14-O15-C16-C17 -6°; N2 on C3 equatorial; C4 on C3 axial; C8 on C7 equatorial; C10 on C11 equatorial; C14 on C13 axial | 2.05 |